## Conformers, computed (gas phase, atoms numbered as in the SMILES, hydrogens last, ±0.004 eV)

### ClC[C@@H]1CC[C@H](c2cccs2)CC1

conformer: shape, relative energy (eV)
1: Cl1-C2-C3-C4 -173°; C5-C6-C7-C8 116°; C2 on C3 equatorial; C7 on C6 axial, 0.000
2: Cl1-C2-C3-C4 -64°; C5-C6-C7-C8 -62°; C2 on C3 equatorial; C7 on C6 axial, 0.033
3: Cl1-C2-C3-C4 -171°; C5-C6-C7-C8 127°, 0.169
4: Cl1-C2-C3-C4 -67°; C5-C6-C7-C8 118°, 0.175
5: Cl1-C2-C3-C4 -179°; C5-C6-C7-C8 115°, 0.190

### ClC[C@@H]1CC[C@@H](c2cccs2)CC1

1: Cl1-C2-C3-C4 -64°; C5-C6-C7-C8 -118°; C2 on C3 equatorial; C7 on C6 equatorial, 0.000
2: Cl1-C2-C3-C4 63°; C5-C6-C7-C8 62°; C2 on C3 equatorial; C7 on C6 equatorial, 0.034
3: Cl1-C2-C3-C4 -175°; C5-C6-C7-C8 -116°; C2 on C3 axial; C7 on C6 axial, 0.165
4: Cl1-C2-C3-C4 -170°; C5-C6-C7-C8 -114°, 0.274
5: Cl1-C2-C3-C4 -179°; C5-C6-C7-C8 -117°, 0.279